Calculated deprotonation enthalpy by substituent (gas phase, 298.15 K, from a machine-learned potential, ±0.5 kcal/mol)

substituent	molecule	product	deprotonation enthalpy (kcal/mol)
nitro	CCCCC(C)[N+](=O)[O-]	CCCC[C-](C)[N+](=O)[O-]	355.9
formyl	CCCCC(C)C=O	CCCC[C-](C)C=O	362.9
carboxy	CCCCC(C)C(=O)O	CCCC[C-](C)C(=O)O	367.5
methylsulfonyl	CCCCC(C)S(C)(=O)=O	CCCC[C-](C)S(C)(=O)=O	369.2
methoxycarbonyl	CCCCC(C)C(=O)OC	CCCC[C-](C)C(=O)OC	371.7
cyano	CCCCC(C)C#N	CCCC[C-](C)C#N	376.1
carbamoyl	CCCCC(C)C(N)=O	CCCC[C-](C)C(N)=O	376.2